# Enthalpies of isomers, calculated (isolated molecules, 298.15 K)

## C3H4O2 (±0.2 kcal/mol)

isomer: enthalpy above the lowest of these (kcal/mol)
C=C/C=[O+]\[O-]: 98.1
C#CCOO: 95.1
O=C1C[C@H]1O: 36.1
CC(=O)C=O: 0.0

## C7H12N2O (±0.2 kcal/mol)

NC(=O)[C@H]1C[C@H]2CCN[C@@H]21: 25.7
NC(=O)[C@H]1C[C@@H]2CCN[C@H]21: 23.9
NC(=O)[C@H]1C[C@@H]2CCN[C@@H]21: 0.9
NC(=O)[C@H]1C[C@H]2CCN[C@H]21: 0.0

## C10H9ClO2 (±0.6 kcal/mol)

C#Cc1c(OCC)ccc(O)c1Cl: 52.9
O=C[C@H](/C=C/Cl)Oc1ccccc1: 39.3
O=C/C=C/OCc1ccc(Cl)cc1: 31.7
O=C(/C=C/CO)c1ccc(Cl)cc1: 23.7
C=COC(=O)Cc1ccc(Cl)cc1: 14.9
C=Cc1cccc(C(=O)OCCl)c1: 12.3
O=CCCC(=O)c1ccc(Cl)cc1: 10.8
O=C1OCC[C@H]1c1ccc(Cl)cc1: 0.0

## C3H9BN2O3S (±0.5 kcal/mol)

N[C@H](S)C(=O)NCB(O)O: 14.6
COCNC(=S)NB(O)O: 8.1
OCCNC(=S)NB(O)O: 0.0

## C10H10FNO2 (±0.2 kcal/mol)

COC(=O)[C@H]1N[C@H]1c1ccc(F)cc1: 3.3
COC(=O)[C@H]1N[C@@H]1c1ccc(F)cc1: 0.0

## C7H9BrO (±0.19 kcal/mol)

O=C(/C=C/C1CC1)CBr: 0.0
O=C(/C=C\C1CC1)CBr: 0.0

## C18H25F3N2 (±0.3 kcal/mol)

FC(F)(F)[C@H](Cn1ccc2c1CCCN2)[C@H]1CCC[C@@H]2CC[C@H]21: 6.1
FC(F)(F)[C@H](Cn1ccc2c1CCCN2)[C@H]1CCC[C@H]2CC[C@@H]21: 2.3
FC(F)(F)[C@H](Cn1ccc2c1CCCN2)[C@H]1CCC[C@H]2CC[C@H]21: 1.4
FC(F)(F)[C@H](Cn1ccc2c1CCCN2)[C@@H]1CCC[C@H]2CC[C@H]21: 0.0

## C5H5BrF2O2 (±0.2 kcal/mol)

O=C1OC[C@H](Br)[C@@H]1C(F)F: 1.6
O=C1OC[C@H](Br)[C@H]1C(F)F: 0.0